# Electron affinities of radicals, calculated (isolated molecules, 298.15 K, from a machine-learned potential, ±2 kJ/mol)

{"radical": "[O]C(=O)C1CCN(F)C1", "anion": "O=C([O-])C1CCN(F)C1", "electron_affinity_kj_per_mol": 359.5}
{"radical": "O=C(O)[C]1CCN(F)C1", "anion": "O=C(O)[C-]1CCN(F)C1", "electron_affinity_kj_per_mol": 180.2}
{"radical": "[C]#CCC(N)C(=O)OC", "anion": "[C-]#CCC(N)C(=O)OC", "electron_affinity_kj_per_mol": 310.4}
{"radical": "C#CC[C](N)C(=O)OC", "anion": "C#CC[C-](N)C(=O)OC", "electron_affinity_kj_per_mol": 105.6}
{"radical": "C#CCC([NH])C(=O)OC", "anion": "C#CCC([NH-])C(=O)OC", "electron_affinity_kj_per_mol": 143.5}
{"radical": "CCOC(=O)[N]CO", "anion": "CCOC(=O)[N-]CO", "electron_affinity_kj_per_mol": 284.2}
{"radical": "CCOC(=O)NC[O]", "anion": "CCOC(=O)NC[O-]", "electron_affinity_kj_per_mol": 235.2}